Distorted molecules: computed positions (Å), relaxed positions (Å), forces (eV/Å, ±0.009) and work on the way back, half of force times distance (eV); atoms in the order of the SMILES, hydrogens last

# C[Si](C)(C)CSSC[N+](=O)[O-]

atom x y z x0 y0 z0 Fx Fy Fz work
C1 -2.128 0.542 1.951 -2.129 0.539 1.959 -0.250 -0.493 0.151 0.001
Si2 -0.542 -0.245 1.406 -0.527 -0.232 1.396 0.958 0.312 -0.193 0.010
C3 0.922 0.940 1.638 0.900 0.933 1.672 -1.771 -0.503 2.386 0.062
C4 -0.217 -1.865 2.280 -0.238 -1.856 2.267 -0.649 -0.481 0.298 0.003
C5 -0.641 -0.632 -0.437 -0.624 -0.616 -0.457 1.550 0.565 -0.810 0.026
S6 -1.130 0.864 -1.373 -1.123 0.860 -1.368 0.156 -0.261 -0.150 0.001
S7 -0.702 0.431 -3.339 -0.732 0.431 -3.319 -0.353 0.140 0.412 0.009
C8 1.005 0.996 -3.515 0.967 0.993 -3.517 -1.331 -0.432 -0.361 0.026
N9 1.881 0.014 -2.940 1.934 0.003 -2.948 3.287 -2.645 -0.785 0.105
O10 2.290 0.209 -1.787 2.308 0.194 -1.799 -0.667 -0.392 -1.042 0.003
O11 2.286 -0.955 -3.702 2.251 -0.939 -3.653 -1.434 2.553 2.155 0.098
H12 -2.980 -0.120 1.728 -2.979 -0.113 1.750 0.221 0.294 0.122 0.002
H13 -2.288 1.497 1.473 -2.309 1.491 1.459 -0.079 0.235 -0.235 0.002
H14 -2.095 0.722 3.023 -2.107 0.727 3.033 -0.096 -0.036 0.138 0.001
H15 1.043 1.127 2.745 1.048 1.125 2.736 0.070 -0.275 -1.031 0.005
H16 1.800 0.547 1.242 1.825 0.516 1.271 1.615 -0.804 -0.565 0.024
H17 0.768 1.885 1.204 0.727 1.889 1.177 -0.376 1.198 -0.685 0.019
H18 0.702 -2.361 1.953 0.687 -2.326 1.931 -0.092 0.166 -0.029 0.004
H19 -0.146 -1.717 3.372 -0.162 -1.703 3.344 -0.022 -0.041 -0.403 0.006
H20 -1.060 -2.577 2.101 -1.057 -2.554 2.087 0.596 0.503 0.140 0.006
H21 -1.333 -1.401 -0.665 -1.328 -1.423 -0.660 -0.725 -0.770 -0.161 0.006
H22 0.373 -0.949 -0.827 0.372 -0.918 -0.779 -1.024 0.325 0.625 0.021
H23 1.153 1.912 -3.011 1.126 1.931 -2.999 0.141 0.884 0.505 0.010
H24 1.176 1.059 -4.570 1.172 1.051 -4.582 0.277 -0.042 -0.481 0.002

Sum of the work: 0.453 eV. Energy above the relaxed shape: 0.461 eV

# COC(CCl)(OC)c1ccc(C(F)(F)F)cc1

atom x y z x0 y0 z0 Fx Fy Fz work
C1 -1.429 -1.194 -1.945 -1.553 -1.109 -1.987 -8.027 2.463 -1.071 0.625
O2 -0.177 -1.400 -1.746 -0.169 -1.395 -1.830 4.873 -0.467 -0.643 0.045
C3 0.608 -0.215 -1.312 0.584 -0.340 -1.276 0.942 -5.058 2.856 0.356
C4 2.097 -0.961 -1.217 2.000 -0.922 -1.281 -3.105 7.899 -4.801 0.458
Cl5 3.129 0.322 -0.734 3.201 0.261 -0.731 1.418 0.332 0.570 0.042
O6 0.558 0.923 -2.013 0.465 0.833 -2.023 0.635 -1.181 -1.614 0.032
C7 1.224 0.679 -3.348 0.959 0.758 -3.352 -13.391 3.434 -1.156 1.912
C8 0.141 -0.103 0.104 0.137 -0.014 0.138 -0.108 5.505 1.072 0.263
C9 -0.123 -1.083 1.058 -0.150 -1.067 1.007 -1.593 -0.417 1.546 -0.021
C10 -0.571 -0.839 2.429 -0.535 -0.813 2.315 2.645 3.937 -7.959 0.552
C11 -0.579 0.535 2.646 -0.627 0.501 2.761 -1.738 -4.636 8.436 0.606
C12 -0.904 0.810 4.147 -1.093 0.778 4.159 -3.922 1.985 -1.049 0.333
F13 -0.434 2.053 4.597 -0.618 1.936 4.627 -0.740 -2.637 -0.395 0.216
F14 -2.347 0.812 4.247 -2.431 0.850 4.228 1.071 1.838 -0.985 -0.001
F15 -0.775 -0.155 4.987 -0.715 -0.182 5.011 3.111 -0.958 1.302 0.122
C16 -0.502 1.548 1.886 -0.339 1.555 1.904 3.076 0.213 -7.946 0.180
C17 0.027 1.276 0.508 0.045 1.296 0.593 -4.161 -8.987 7.938 0.210
H18 -2.114 -1.001 -1.014 -2.016 -0.861 -1.031 1.503 0.183 -0.971 0.095
H19 -2.073 -1.989 -2.394 -2.003 -2.013 -2.386 1.493 -0.327 0.043 0.056
H20 -1.671 -0.326 -2.684 -1.706 -0.283 -2.680 0.512 -0.922 1.224 -0.026
H21 2.201 -1.170 -2.233 2.270 -1.238 -2.283 1.027 -0.792 -1.478 0.099
H22 2.054 -1.726 -0.675 2.039 -1.775 -0.613 -0.173 -5.935 4.724 0.293
H23 2.110 0.880 -3.270 2.048 0.763 -3.366 9.893 0.747 0.475 -0.373
H24 0.747 1.633 -3.920 0.593 1.647 -3.859 1.429 -1.537 1.188 -0.085
H25 0.604 0.008 -3.917 0.586 -0.130 -3.864 1.139 -1.495 0.186 0.098
H26 -0.194 -2.069 0.692 -0.085 -2.086 0.650 0.382 -1.201 -0.238 0.036
H27 -0.632 -1.561 3.090 -0.757 -1.630 2.987 -0.591 -3.176 3.119 -0.014
H28 -0.360 2.465 2.260 -0.406 2.573 2.259 -0.167 3.383 1.186 0.186
H29 0.251 2.061 0.102 0.277 2.107 -0.079 2.569 7.810 -5.561 0.716

Sum of the work: 7.012 eV. Energy above the relaxed shape: 7.081 eV